Bond dissociation enthalpies of O=CCCc1cccs1 (calculated, gas phase, 298.15 K, machine-learned potential, ±0.02 eV)

bond	radicals formed	bond dissociation enthalpy (eV)
C-H	O=CCCc1cc[c]s1 + [H] (hydrogen atom)	5.099
C-H	O=CCCc1[c]ccs1 + [H] (hydrogen atom)	5.004
C-H	O=CCCc1c[c]cs1 + [H] (hydrogen atom)	4.996
C-C	[CH2]CC=O + [c]1cccs1	4.667
C-H	O=C[CH]Cc1cccs1 + [H] (hydrogen atom)	3.956
C-H	O=[C]CCc1cccs1 + [H] (hydrogen atom)	3.872
C-H	O=CC[CH]c1cccs1 + [H] (hydrogen atom)	3.677
C-C	[CH]=O (formyl radical) + [CH2]Cc1cccs1	3.641
C-C	[CH2]C=O + [CH2]c1cccs1	2.955